## Conformers of O=C(COc1ncn[nH]1)NC(=O)[C@H]1C[C@@H]2CCCC[C@@H]2N1 (calculated, gas phase, atoms numbered as in the SMILES, hydrogens last, ±0.1 kcal/mol)

conformer: shape, energy above the lowest (kcal/mol)
- 1: O1-C2-C3-O4 -1°; C2-C3-O4-C5 -175°; C3-O4-C5-N6 -1°; O1-C2-N10-C11 180°; C2-N10-C11-O12 1°; C14 on C15 axial; N21 on C20 equatorial; hydrogen bond N10-H···N21 2.08 Å, 0.00
- 2: O1-C2-C3-O4 -2°; C2-C3-O4-C5 -73°; C3-O4-C5-N6 -11°; O1-C2-N10-C11 -176°; C2-N10-C11-O12 1°; hydrogen bond N10-H···N21 2.14 Å, 1.65
- 3: O1-C2-C3-O4 -1°; C2-C3-O4-C5 -179°; C3-O4-C5-N6 1°; O1-C2-N10-C11 -178°; C2-N10-C11-O12 -1°; hydrogen bond N10-H···N21 2.12 Å, 3.26
- 4: O1-C2-C3-O4 -20°; C2-C3-O4-C5 -69°; C3-O4-C5-N6 -13°; O1-C2-N10-C11 -3°; C2-N10-C11-O12 -9°; C14 on C15 axial; N21 on C20 equatorial; hydrogen bond N10-H···N21 2.02 Å, 3.59
- 5: O1-C2-C3-O4 -171°; C2-C3-O4-C5 76°; C3-O4-C5-N6 -2°; O1-C2-N10-C11 21°; C2-N10-C11-O12 -18°; C14 on C15 axial; N21 on C20 equatorial, 5.30